Computed isomers (isolated molecules, 298.15 K)

**C19H27NO3S (±1 kcal/mol)**

isomer	enthalpy above the lowest of these (kcal/mol)
CC(=O)c1ccccc1S(=O)(=O)N[C@H]1CCCC[C@H]2CCC[C@@H]2C1	28.4
C[C@H]1CC[C@H](OC(=O)C2CCCCC2)C[C@H]1Sc1cnccc1O	0.0

**C15H16N2O (±0.3 kcal/mol)**

isomer	enthalpy above the lowest of these (kcal/mol)
Nc1ccc(/C=C(/O)Cc2ccc(N)cc2)cc1	2.2
Nc1ccc(/C=C(\O)Cc2ccc(N)cc2)cc1	0.0

**C15H14ClNO (±0.3 kcal/mol)**

isomer	enthalpy above the lowest of these (kcal/mol)
COc1ccc([C@H]2N[C@@H]2c2ccc(Cl)cc2)cc1	0.3
COc1ccc([C@H]2N[C@H]2c2ccc(Cl)cc2)cc1	0.0

**C8H9P (±0.19 kcal/mol)**

isomer	enthalpy above the lowest of these (kcal/mol)
P/C=C\c1ccccc1	1.2
P/C=C/c1ccccc1	0.0

**C18H22N2O2 (±0.3 kcal/mol)**

isomer	enthalpy above the lowest of these (kcal/mol)
NN[C@H]1CC[C@]2(OCc3ccc4ccccc4c3)COC[C@@H]12	11.4
NN[C@H]1CC[C@@]2(OCc3ccc4ccccc4c3)COC[C@H]12	10.5
NN[C@H]1CC[C@@]2(OCc3ccc4ccccc4c3)COC[C@@H]12	1.9
NN[C@H]1CC[C@]2(OCc3ccc4ccccc4c3)COC[C@H]12	0.0

**C6H9F2NO2 (±0.2 kcal/mol)**

isomer	enthalpy above the lowest of these (kcal/mol)
O=[N+]([O-])[C@H]1CC[C@H](C(F)F)C1	1.3
O=[N+]([O-])[C@H]1CC[C@@H](C(F)F)C1	0.0